**Conformers, calculated (isolated molecules, atoms numbered as in the SMILES, hydrogens last, machine-learned potential, ±0.1 kcal/mol)**

O[C@@H](/C=C\[C@H]1CO1)c1ccccc1:

conformer,shape,ΔE (kcal/mol)
1,H14-O1-C2-C3 59°; O1-C2-C3-C4 -132°; C3-C4-C5-C6 -85°; O1-C2-C8-C9 -32°,0.00
2,H14-O1-C2-C3 -69°; O1-C2-C3-C4 50°; C3-C4-C5-C6 -78°; O1-C2-C8-C9 48°; hydrogen bond O1-H···O7 1.83 Å,0.71
3,H14-O1-C2-C3 64°; O1-C2-C3-C4 -19°; C3-C4-C5-C6 -108°; O1-C2-C8-C9 -21°; hydrogen bond O1-H···O7 1.85 Å,0.85
4,H14-O1-C2-C3 62°; O1-C2-C3-C4 -14°; C3-C4-C5-C6 -115°; O1-C2-C8-C9 144°; hydrogen bond O1-H···O7 1.88 Å,1.00
5,H14-O1-C2-C3 51°; O1-C2-C3-C4 -121°; C3-C4-C5-C6 84°; O1-C2-C8-C9 -8°,1.41

O=CCC(=O)/C=C/O:

conformer,shape,ΔE (kcal/mol)
1,O1-C2-C3-C4 111°; C2-C3-C4-O5 99°; C3-C4-C6-C7 3°; C6-C7-O8-H14 0°,0.00
2,O1-C2-C3-C4 128°; C2-C3-C4-O5 -1°; C3-C4-C6-C7 0°; C6-C7-O8-H14 0°,0.99
3,O1-C2-C3-C4 137°; C2-C3-C4-O5 20°; C3-C4-C6-C7 -179°; C6-C7-O8-H14 0°,1.08
4,O1-C2-C3-C4 128°; C2-C3-C4-O5 1°; C3-C4-C6-C7 178°; C6-C7-O8-H14 179°,1.48
5,O1-C2-C3-C4 -9°; C2-C3-C4-O5 -119°; C3-C4-C6-C7 175°; C6-C7-O8-H14 -2°,1.51

14
O=CCC(=O)/C=C/O conformer 1, 0.00 kcal/mol
O 0.599 2.330 -0.746
C 1.313 1.498 -0.240
C 0.913 0.669 0.955
C 0.732 -0.788 0.535
O 1.622 -1.592 0.736
C -0.504 -1.180 -0.139
C -1.475 -0.312 -0.468
O -2.614 -0.625 -1.106
H 2.313 1.284 -0.652
H 0.008 1.086 1.389
H 1.723 0.679 1.682
H -0.584 -2.230 -0.393
H -1.419 0.747 -0.260
H -2.629 -1.569 -1.293

14
O=CCC(=O)/C=C/O conformer 2, 0.99 kcal/mol
O 3.285 -1.028 0.662
C 2.120 -1.140 0.954
C 1.071 -0.145 0.528
C -0.098 -0.837 -0.154
O -0.092 -2.045 -0.302
C -1.223 -0.032 -0.634
C -1.285 1.300 -0.500
O -2.289 2.089 -0.921
H 1.766 -1.979 1.570
H 1.527 0.592 -0.133
H 0.708 0.379 1.418
H -2.018 -0.585 -1.118
H -0.507 1.880 -0.026
H -2.964 1.551 -1.346

14
O=CCC(=O)/C=C/O conformer 3, 1.08 kcal/mol
O 1.604 -1.590 -2.861
C 1.264 -1.663 -1.705
C 1.169 -0.455 -0.809
C -0.076 -0.460 0.059
O -0.686 -1.491 0.277
C -0.469 0.839 0.623
C -1.550 0.915 1.411
O -2.034 2.020 1.998
H 1.010 -2.627 -1.242
H 1.237 0.450 -1.410
H 2.030 -0.464 -0.132
H 0.123 1.716 0.390
H -2.137 0.036 1.634
H -1.485 2.775 1.768

14
O=CCC(=O)/C=C/O conformer 4, 1.48 kcal/mol
O -1.225 1.751 3.013
C -0.296 1.434 2.311
C -0.253 0.142 1.540
C 0.054 0.365 0.072
O 0.255 1.486 -0.360
C 0.079 -0.840 -0.767
C 0.298 -0.715 -2.080
O 0.322 -1.782 -2.902
H 0.584 2.086 2.205
H -1.200 -0.386 1.653
H 0.531 -0.499 1.958
H -0.093 -1.811 -0.324
H 0.462 0.262 -2.517
H 0.482 -1.493 -3.801

O=CCC(=O)/C=C\O:

conformer,shape,ΔE (kcal/mol)
1,O1-C2-C3-C4 134°; C2-C3-C4-O5 61°; C3-C4-C6-C7 179°; C6-C7-O8-H14 0°; hydrogen bond O8-H···O5 1.68 Å,0.00
2,O1-C2-C3-C4 -3°; C2-C3-C4-O5 -108°; C3-C4-C6-C7 180°; C6-C7-O8-H14 1°; hydrogen bond O8-H···O5 1.70 Å,1.05

14
O=CCC(=O)/C=C\O conformer 1, 0.00 kcal/mol
O -1.637 1.028 -2.727
C -0.592 0.834 -2.161
C -0.325 1.280 -0.739
C 0.329 0.163 0.039
O 1.428 -0.261 -0.345
C -0.351 -0.394 1.180
C 0.221 -1.410 1.878
O 1.387 -1.951 1.588
H 0.245 0.313 -2.652
H -1.250 1.630 -0.290
H 0.395 2.100 -0.789
H -1.311 -0.013 1.487
H -0.258 -1.852 2.742
H 1.718 -1.469 0.789

14
O=CCC(=O)/C=C\O conformer 2, 1.05 kcal/mol
O 1.209 -1.150 -1.796
C 1.204 -1.785 -0.773
C 0.689 -1.273 0.551
C 0.229 0.163 0.497
O 0.909 1.035 1.047
C -0.999 0.469 -0.196
C -1.441 1.749 -0.260
O -0.824 2.783 0.284
H 1.593 -2.817 -0.748
H -0.130 -1.929 0.859
H 1.483 -1.368 1.291
H -1.559 -0.310 -0.687
H -2.353 2.014 -0.777
H -0.010 2.419 0.709

CC(=O)NCC(=O)O/N=C/c1ccc(C#N)cc1:

conformer,shape,ΔE (kcal/mol)
1,C1-C2-N4-C5 180°; C2-N4-C5-C6 -180°; N4-C5-C6-O7 0°; C5-C6-O8-N9 0°; C6-O8-N9-C10 180°,0.00
2,C1-C2-N4-C5 179°; C2-N4-C5-C6 -180°; N4-C5-C6-O7 1°; C5-C6-O8-N9 -179°; C6-O8-N9-C10 -176°,0.26
3,C1-C2-N4-C5 -168°; C2-N4-C5-C6 86°; N4-C5-C6-O7 10°; C5-C6-O8-N9 -176°; C6-O8-N9-C10 -175°,1.05

CC(=O)NCC(=O)O/N=C\c1ccc(C#N)cc1:

conformer,shape,ΔE (kcal/mol)
1,C1-C2-N4-C5 179°; C2-N4-C5-C6 179°; N4-C5-C6-O7 0°; C5-C6-O8-N9 0°; C6-O8-N9-C10 179°,0.00
2,C1-C2-N4-C5 -172°; C2-N4-C5-C6 63°; N4-C5-C6-O7 37°; C5-C6-O8-N9 -171°; C6-O8-N9-C10 -139°,0.22
3,C1-C2-N4-C5 -165°; C2-N4-C5-C6 82°; N4-C5-C6-O7 5°; C5-C6-O8-N9 -1°; C6-O8-N9-C10 179°,0.89
4,C1-C2-N4-C5 -179°; C2-N4-C5-C6 176°; N4-C5-C6-O7 1°; C5-C6-O8-N9 -179°; C6-O8-N9-C10 -175°,1.15

OB(OCc1ccc2ccccc2c1)c1ccccc1Cl:

conformer,shape,ΔE (kcal/mol)
1,H22-O1-B2-O3 179°; O1-B2-O3-C4 4°; B2-O3-C4-C5 87°; O3-C4-C5-C6 68°; O1-B2-C15-C16 -179°,0.00
2,H22-O1-B2-O3 178°; O1-B2-O3-C4 0°; B2-O3-C4-C5 -168°; O3-C4-C5-C6 -172°; O1-B2-C15-C16 -173°,0.26
3,H22-O1-B2-O3 1°; O1-B2-O3-C4 176°; B2-O3-C4-C5 -66°; O3-C4-C5-C6 -54°; O1-B2-C15-C16 -71°,2.00
4,H22-O1-B2-O3 -3°; O1-B2-O3-C4 179°; B2-O3-C4-C5 -72°; O3-C4-C5-C6 -60°; O1-B2-C15-C16 101°,2.37
5,H22-O1-B2-O3 8°; O1-B2-O3-C4 -1°; B2-O3-C4-C5 -72°; O3-C4-C5-C6 161°; O1-B2-C15-C16 -29°,4.74